Interaction energies of CC(=O)Br and acetylene (C#C), O···C (computed, gas phase, molecules kept rigid in the shapes that they have in contact, zero with the same shapes far apart, from a machine-learned potential, ±0.1 kcal/mol):

distance (Å),interaction energy (kcal/mol)
2.89,-1.1
3.09,-2.4
3.29,-2.7
3.49,-2.5
3.69,-2.2
3.99,-1.7
4.29,-1.3
4.79,-0.8
5.29,-0.5
6.29,-0.2
7.29,-0.1
9.29,0.0